Electron affinities of radicals (calculated, gas phase, 298.15 K, from a machine-learned potential, ±0.5 kcal/mol):

{"radical": "CN(C)CC(=O)[CH]N", "anion": "CN(C)CC(=O)[CH-]N", "electron_affinity_kcal_per_mol": 27.3}
{"radical": "[NH]CCC(N)CCl", "anion": "[NH-]CCC(N)CCl", "electron_affinity_kcal_per_mol": 29.0}
{"radical": "CN(C)[CH]C(=O)CN", "anion": "CN(C)[CH-]C(=O)CN", "electron_affinity_kcal_per_mol": 29.6}
{"radical": "CN(C)CC(=O)C[NH]", "anion": "CN(C)CC(=O)C[NH-]", "electron_affinity_kcal_per_mol": 30.2}
{"radical": "NC(=O)[C]1CCCC(Br)O1", "anion": "NC(=O)[C-]1CCCC(Br)O1", "electron_affinity_kcal_per_mol": 34.3}
{"radical": "[NH]C(CCl)CCN", "anion": "[NH-]C(CCl)CCN", "electron_affinity_kcal_per_mol": 37.1}
{"radical": "C[C](CC(F)(F)F)C(=O)O", "anion": "C[C-](CC(F)(F)F)C(=O)O", "electron_affinity_kcal_per_mol": 46.3}
{"radical": "[CH2]C(=O)NC1CC(=O)N(C(=O)OC)C1", "anion": "[CH2-]C(=O)NC1CC(=O)N(C(=O)OC)C1", "electron_affinity_kcal_per_mol": 46.4}
{"radical": "[O]CCC1C=CCOO1", "anion": "[O-]CCC1C=CCOO1", "electron_affinity_kcal_per_mol": 50.7}
{"radical": "COC(=O)N1CC(NC(C)=O)[CH]C1=O", "anion": "COC(=O)N1CC(NC(C)=O)[CH-]C1=O", "electron_affinity_kcal_per_mol": 57.7}
{"radical": "N#CC1CC(F)C[CH]C1=O", "anion": "N#CC1CC(F)C[CH-]C1=O", "electron_affinity_kcal_per_mol": 58.2}
{"radical": "N#C[C]1CC(F)CCC1=O", "anion": "N#C[C-]1CC(F)CCC1=O", "electron_affinity_kcal_per_mol": 65.7}
{"radical": "COCC([NH])=S", "anion": "COCC([NH-])=S", "electron_affinity_kcal_per_mol": 67.0}
{"radical": "[NH]C(=O)C1CCCC(Br)O1", "anion": "[NH-]C(=O)C1CCCC(Br)O1", "electron_affinity_kcal_per_mol": 73.7}
{"radical": "COC(=O)N1CC([N]C(C)=O)CC1=O", "anion": "COC(=O)N1CC([N-]C(C)=O)CC1=O", "electron_affinity_kcal_per_mol": 75.2}
{"radical": "[C]#CCN=CCCc1ccccc1", "anion": "[C-]#CCN=CCCc1ccccc1", "electron_affinity_kcal_per_mol": 75.6}
{"radical": "CC(CC(F)(F)F)C([O])=O", "anion": "CC(CC(F)(F)F)C(=O)[O-]", "electron_affinity_kcal_per_mol": 87.3}